**Cactus cut from silver, Ag34, computed**

Root-mean-square spreads of the atoms along three axes (Å): as cut 4.1 × 3.4 × 1.0, relaxed 2.6 × 2.4 × 1.8

Energy released: 12.3 eV, error not measured

As cut (Å):
Ag -6.07 0.01 6.11
Ag -6.08 -0.01 10.15
Ag -6.09 2.03 8.09
Ag -6.09 2.05 12.16
Ag -4.07 -0.02 8.14
Ag -4.04 -0.04 12.15
Ag -4.07 2.02 6.09
Ag -4.04 2.02 10.09
Ag -2.04 0.02 2.07
Ag -2.02 0.00 6.09
Ag -1.99 0.01 10.13
Ag -2.05 -0.00 14.19
Ag -2.03 2.04 0.01
Ag -2.02 2.03 4.04
Ag -2.06 2.04 8.13
Ag -2.05 2.02 12.19
Ag 0.00 0.05 0.03
Ag 0.03 0.02 4.06
Ag -0.01 0.01 8.13
Ag -0.02 0.01 12.17
Ag 0.01 2.05 -2.05
Ag -0.01 2.03 2.06
Ag 0.01 2.07 6.15
Ag 0.01 2.04 10.13
Ag 0.02 2.05 14.19
Ag 2.06 0.02 6.10
Ag 2.00 2.02 4.08
Ag 4.03 0.00 4.05
Ag 4.06 -0.02 8.15
Ag 4.06 2.02 6.08
Ag 4.06 2.03 10.15
Ag 6.07 0.00 6.06
Ag 6.07 0.02 10.15
Ag 6.06 2.02 8.10

Relaxed (Å):
Ag -4.30 -0.97 4.90
Ag -4.75 -0.48 9.76
Ag -5.01 0.72 7.22
Ag -4.35 2.55 9.34
Ag -3.44 -1.60 7.54
Ag -3.35 1.15 11.48
Ag -2.58 0.73 6.05
Ag -2.51 0.74 8.77
Ag -1.79 0.21 3.45
Ag -1.73 -1.98 5.31
Ag -2.02 -1.19 10.52
Ag -0.76 0.86 12.27
Ag -1.04 2.58 4.91
Ag 0.15 4.42 6.45
Ag -2.38 3.33 7.43
Ag -1.41 2.78 10.24
Ag 0.97 1.20 3.30
Ag 0.11 0.04 5.64
Ag -0.72 -1.28 7.93
Ag 0.32 0.30 9.88
Ag -1.05 2.67 2.21
Ag 1.03 3.94 3.80
Ag -0.20 1.83 7.62
Ag 0.62 4.17 9.10
Ag 1.27 2.47 11.23
Ag 1.04 -2.47 6.11
Ag 1.96 2.23 5.80
Ag 0.49 -1.54 3.47
Ag 1.99 -0.34 7.74
Ag 2.83 4.41 7.17
Ag 2.46 2.22 8.71
Ag 2.73 -0.36 4.99
Ag 2.97 0.20 10.38
Ag 4.20 1.11 6.92

* * *

**House cut from calcium oxide, Ca34O34, heated, 1.5 ps at each temperature**

temperature (K): 300, 700, 1100, 1600, 2200
bonds left from before heating: 100%, 100%, 100%, 100%, 100%
pieces: 1, 1, 1, 1, 1
outcome: holds its shape, holds its shape, holds its shape, holds its shape, holds its shape

* * *

**Ladder cut from potassium bromide, K15Br15**

Root-mean-square spreads of the atoms along three axes (Å): as cut 5.8 × 4.8 × 0.8, relaxed 4.1 × 3.1 × 1.6

Energy released: 11.4 eV, ±2%